Bonds broken and formed (computed, gas phase, 298.15 K, bond dissociation enthalpies in kcal/mol, machine-learned potential, ±0.5 kcal/mol)

COC1(C(F)(F)F)CO1 + chloromethane, CCl → CC(F)(F)F + COC1(Cl)CO1
Broken: C-C in COC1(C(F)(F)F)CO1 98.8, C-Cl in chloromethane, CCl 83.6
Formed: C-C in CC(F)(F)F 102.9, C-Cl in COC1(Cl)CO1 88.4
ΔH = 182.4 - 191.3 = -8.9 kcal/mol